Computed enthalpies of homolysis (gas phase, 298.15 K, some bonds left out, ±2 kJ/mol)

NCC=CCCN:

{"bond": "C-C", "radicals_formed": "[CH2]C=CCN + [CH2]N", "enthalpy_of_homolysis_kj_per_mol": 285.2}
{"bond": "C-N", "radicals_formed": "[NH2] + [CH2]C=CCCN", "enthalpy_of_homolysis_kj_per_mol": 296.6}
{"bond": "C-H", "radicals_formed": "N[CH]C=CCCN + [H]", "enthalpy_of_homolysis_kj_per_mol": 325.1}
{"bond": "C-N", "radicals_formed": "[CH2]CC=CCN + [NH2]", "enthalpy_of_homolysis_kj_per_mol": 361.0}
{"bond": "C-H", "radicals_formed": "NC[CH]C=CCN + [H]", "enthalpy_of_homolysis_kj_per_mol": 362.2}
{"bond": "C-H", "radicals_formed": "N[CH]CC=CCN + [H]", "enthalpy_of_homolysis_kj_per_mol": 383.8}
{"bond": "C-C", "radicals_formed": "[CH2]N + [CH]=CCCN", "enthalpy_of_homolysis_kj_per_mol": 391.5}
{"bond": "N-H", "radicals_formed": "[NH]CCC=CCN + [H]", "enthalpy_of_homolysis_kj_per_mol": 418.7}
{"bond": "N-H", "radicals_formed": "[NH]CC=CCCN + [H]", "enthalpy_of_homolysis_kj_per_mol": 419.6}
{"bond": "C-C", "radicals_formed": "[CH]=CCN + [CH2]CN", "enthalpy_of_homolysis_kj_per_mol": 425.5}
{"bond": "C-H", "radicals_formed": "NCC=[C]CCN + [H]", "enthalpy_of_homolysis_kj_per_mol": 452.8}
{"bond": "C-H", "radicals_formed": "NC[C]=CCCN + [H]", "enthalpy_of_homolysis_kj_per_mol": 454.0}

C#CCCCOOC:

{"bond": "O-O", "radicals_formed": "C#CCCC[O] + C[O]", "enthalpy_of_homolysis_kj_per_mol": 161.0}
{"bond": "C-O", "radicals_formed": "C#CCCCO[O] + [CH3]", "enthalpy_of_homolysis_kj_per_mol": 279.0}
{"bond": "C-O", "radicals_formed": "C#CCC[CH2] + CO[O]", "enthalpy_of_homolysis_kj_per_mol": 291.0}
{"bond": "C-C", "radicals_formed": "C#C[CH2] + [CH2]COOC", "enthalpy_of_homolysis_kj_per_mol": 335.9}
{"bond": "C-H", "radicals_formed": "C#C[CH]CCOOC + [H]", "enthalpy_of_homolysis_kj_per_mol": 375.1}
{"bond": "C-H", "radicals_formed": "C#CC[CH]COOC + [H]", "enthalpy_of_homolysis_kj_per_mol": 423.7}
{"bond": "C-C", "radicals_formed": "[C]#C + [CH2]CCOOC", "enthalpy_of_homolysis_kj_per_mol": 524.9}
{"bond": "C-H", "radicals_formed": "[C]#CCCCOOC + [H]", "enthalpy_of_homolysis_kj_per_mol": 556.6}

CC(=O)NCC(N)C=O:

{"bond": "C-C", "radicals_formed": "[CH2]NC(C)=O + N[CH]C=O", "enthalpy_of_homolysis_kj_per_mol": 255.2}
{"bond": "C-H", "radicals_formed": "CC(=O)NC[C](N)C=O + [H]", "enthalpy_of_homolysis_kj_per_mol": 311.9}
{"bond": "C-C", "radicals_formed": "CC(=O)NC[CH]N + [CH]=O", "enthalpy_of_homolysis_kj_per_mol": 320.0}
{"bond": "C-N", "radicals_formed": "CC(=O)NC[CH]C=O + [NH2]", "enthalpy_of_homolysis_kj_per_mol": 335.9}
{"bond": "C-C", "radicals_formed": "[CH3] + NC(C=O)CN[C]=O", "enthalpy_of_homolysis_kj_per_mol": 373.4}
{"bond": "C-H", "radicals_formed": "CC(=O)NCC(N)[C]=O + [H]", "enthalpy_of_homolysis_kj_per_mol": 380.4}
{"bond": "C-H", "radicals_formed": "CC(=O)N[CH]C(N)C=O + [H]", "enthalpy_of_homolysis_kj_per_mol": 398.0}
{"bond": "C-N", "radicals_formed": "C[C]=O + [NH]CC(N)C=O", "enthalpy_of_homolysis_kj_per_mol": 410.9}
{"bond": "C-N", "radicals_formed": "CC([NH])=O + [CH2]C(N)C=O", "enthalpy_of_homolysis_kj_per_mol": 411.9}
{"bond": "C-H", "radicals_formed": "[CH2]C(=O)NCC(N)C=O + [H]", "enthalpy_of_homolysis_kj_per_mol": 415.9}
{"bond": "N-H", "radicals_formed": "CC(=O)NCC([NH])C=O + [H]", "enthalpy_of_homolysis_kj_per_mol": 424.9}
{"bond": "N-H", "radicals_formed": "CC(=O)[N]CC(N)C=O + [H]", "enthalpy_of_homolysis_kj_per_mol": 456.1}

CSC(C)C#N:

{"bond": "C-S", "radicals_formed": "C[S] + C[CH]C#N", "enthalpy_of_homolysis_kj_per_mol": 264.1}
{"bond": "C-C", "radicals_formed": "CS[CH]C#N + [CH3]", "enthalpy_of_homolysis_kj_per_mol": 310.0}
{"bond": "C-S", "radicals_formed": "[CH3] + CC([S])C#N", "enthalpy_of_homolysis_kj_per_mol": 320.4}
{"bond": "C-H", "radicals_formed": "CS[C](C)C#N + [H]", "enthalpy_of_homolysis_kj_per_mol": 348.3}
{"bond": "C-H", "radicals_formed": "[CH2]SC(C)C#N + [H]", "enthalpy_of_homolysis_kj_per_mol": 398.8}
{"bond": "C-H", "radicals_formed": "[CH2]C(C#N)SC + [H]", "enthalpy_of_homolysis_kj_per_mol": 426.5}
{"bond": "C-C", "radicals_formed": "C[CH]SC + [C]#N", "enthalpy_of_homolysis_kj_per_mol": 466.9}

CCC=COCC1CO1:

{"bond": "C-O", "radicals_formed": "CCC=C[O] + [CH2]C1CO1", "enthalpy_of_homolysis_kj_per_mol": 245.4}
{"bond": "C-C", "radicals_formed": "[CH3] + [CH2]C=COCC1CO1", "enthalpy_of_homolysis_kj_per_mol": 308.0}
{"bond": "C-H", "radicals_formed": "C[CH]C=COCC1CO1 + [H]", "enthalpy_of_homolysis_kj_per_mol": 357.2}
{"bond": "C-C", "radicals_formed": "[CH2]OC=CCC + [CH]1CO1", "enthalpy_of_homolysis_kj_per_mol": 390.7}
{"bond": "C-H", "radicals_formed": "CCC=CO[CH]C1CO1 + [H]", "enthalpy_of_homolysis_kj_per_mol": 399.7}
{"bond": "C-O", "radicals_formed": "[CH]=CCC + [O]CC1CO1", "enthalpy_of_homolysis_kj_per_mol": 420.9}
{"bond": "C-C", "radicals_formed": "[CH2]C + [CH]=COCC1CO1", "enthalpy_of_homolysis_kj_per_mol": 421.2}
{"bond": "C-H", "radicals_formed": "[CH2]CC=COCC1CO1 + [H]", "enthalpy_of_homolysis_kj_per_mol": 425.0}
{"bond": "C-H", "radicals_formed": "CCC=COCC1[CH]O1 + [H]", "enthalpy_of_homolysis_kj_per_mol": 434.7}
{"bond": "C-H", "radicals_formed": "CCC=COC[C]1CO1 + [H]", "enthalpy_of_homolysis_kj_per_mol": 435.7}
{"bond": "C-H", "radicals_formed": "CCC=[C]OCC1CO1 + [H]", "enthalpy_of_homolysis_kj_per_mol": 456.6}
{"bond": "C-H", "radicals_formed": "CC[C]=COCC1CO1 + [H]", "enthalpy_of_homolysis_kj_per_mol": 459.1}

CC(=O)C(O)S(C)(=O)=O:

{"bond": "C-S", "radicals_formed": "CC(=O)[CH]O + C[S](=O)=O", "enthalpy_of_homolysis_kj_per_mol": 216.3}
{"bond": "C-S", "radicals_formed": "CC(=O)C(O)[S](=O)=O + [CH3]", "enthalpy_of_homolysis_kj_per_mol": 297.8}
{"bond": "C-C", "radicals_formed": "C[C]=O + CS(=O)(=O)[CH]O", "enthalpy_of_homolysis_kj_per_mol": 327.0}
{"bond": "C-H", "radicals_formed": "CC(=O)[C](O)S(C)(=O)=O + [H]", "enthalpy_of_homolysis_kj_per_mol": 362.4}
{"bond": "C-C", "radicals_formed": "[CH3] + CS(=O)(=O)C(O)[C]=O", "enthalpy_of_homolysis_kj_per_mol": 381.7}
{"bond": "C-O", "radicals_formed": "CC(=O)[CH]S(C)(=O)=O + [OH]", "enthalpy_of_homolysis_kj_per_mol": 396.1}
{"bond": "C-H", "radicals_formed": "[CH2]C(=O)C(O)S(C)(=O)=O + [H]", "enthalpy_of_homolysis_kj_per_mol": 401.3}
{"bond": "C-H", "radicals_formed": "[CH2]S(=O)(=O)C(O)C(C)=O + [H]", "enthalpy_of_homolysis_kj_per_mol": 438.5}
{"bond": "O-H", "radicals_formed": "CC(=O)C([O])S(C)(=O)=O + [H]", "enthalpy_of_homolysis_kj_per_mol": 450.4}